Computed conformers (gas phase, atoms numbered as in the SMILES, hydrogens last, ±0.4 kJ/mol)

CC(C)[C@H]1CC[C@H]2S[C@@H](Cl)C[C@H]2[C@H]1C(F)(F)F

conformer	shape	ΔE (kJ/mol)
1	C1-C2-C4-C5 23°; C12-C13-C14-F15 -172°; C2 on C4 axial; S8 on C7 equatorial; C11 on C12 axial; C14 on C13 equatorial	0.0
2	C1-C2-C4-C5 -166°; C12-C13-C14-F15 173°; C2 on C4 axial; S8 on C7 equatorial; C11 on C12 axial; C14 on C13 equatorial	4.4
3	C1-C2-C4-C5 -61°; C12-C13-C14-F15 68°; C2 on C4 axial; S8 on C7 equatorial; C11 on C12 axial; C14 on C13 equatorial	7.8
4	C1-C2-C4-C5 -180°; C12-C13-C14-F15 61°	8.4
5	C1-C2-C4-C5 66°; C12-C13-C14-F15 -172°	10.9

CC(C)[C@H]1CC[C@H]2SCCC[C@H]2N1

conformer	shape	ΔE (kJ/mol)
1	C1-C2-C4-C5 -57°	0.0
2	C1-C2-C4-C5 74°	0.2
3	C1-C2-C4-C5 178°	1.5
4	C1-C2-C4-C5 169°	2.4
5	C1-C2-C4-C5 53°	2.8

CC(C)[C@H]1CC[C@@H]2SCCC[C@H]2N1

conformer	shape	ΔE (kJ/mol)
1	C1-C2-C4-C5 57°; C2 on C4 equatorial; S8 on C7 equatorial; C11 on C12 equatorial; C6 on C7 equatorial; N13 on C12 equatorial	0.0
2	C1-C2-C4-C5 -64°; C2 on C4 equatorial; S8 on C7 equatorial; C11 on C12 equatorial; C6 on C7 equatorial; N13 on C12 equatorial	0.8
3	C1-C2-C4-C5 -178°	23.1
4	C1-C2-C4-C5 175°	23.9

CC(C)[C@H]1CCC[C@H](C(=O)O)NC1

conformer	shape	ΔE (kJ/mol)
1	C1-C2-C4-C5 74°; C7-C8-C9-O10 -130°; C8-C9-O11-H29 179°; hydrogen bond N12-H···O10 2.19 Å	0.0
2	C1-C2-C4-C5 -63°; C7-C8-C9-O10 -131°; C8-C9-O11-H29 179°; hydrogen bond N12-H···O10 2.18 Å	0.7
3	C1-C2-C4-C5 -178°; C7-C8-C9-O10 -130°; C8-C9-O11-H29 179°; hydrogen bond N12-H···O10 2.19 Å	1.6
4	C1-C2-C4-C5 -176°; C7-C8-C9-O10 40°; C8-C9-O11-H29 3°; hydrogen bond O11-H···N12 1.89 Å	1.6
5	C1-C2-C4-C5 -70°; C7-C8-C9-O10 49°; C8-C9-O11-H29 1°; hydrogen bond O11-H···N12 1.84 Å	6.2

CC(C)[C@H]1CCC[C@@H](C(=O)O)NC1

conformer	shape	ΔE (kJ/mol)
1	C1-C2-C4-C5 -51°; C7-C8-C9-O10 -45°; C8-C9-O11-H29 -2°; hydrogen bond O11-H···N12 1.87 Å	0.0
2	C1-C2-C4-C5 60°; C7-C8-C9-O10 -60°; C8-C9-O11-H29 1°; hydrogen bond O11-H···N12 1.85 Å	4.2
3	C1-C2-C4-C5 75°; C7-C8-C9-O10 125°; C8-C9-O11-H29 -179°; hydrogen bond N12-H···O10 2.16 Å	6.7
4	C1-C2-C4-C5 45°; C7-C8-C9-O10 130°; C8-C9-O11-H29 -179°; hydrogen bond N12-H···O10 2.18 Å	8.5

CC(C)[C@H]1CCC[C@@](C)(S)[C@H]([Si](C)(C)C)CC1

conformer	shape	ΔE (kJ/mol)
1	C1-C2-C4-C5 -77°; C7-C8-S10-H35 56°; C8-C11-Si12-C13 44°	0.0
2	C1-C2-C4-C5 58°; C7-C8-S10-H35 56°; C8-C11-Si12-C13 162°	0.3
3	C1-C2-C4-C5 57°; C7-C8-S10-H35 -173°; C8-C11-Si12-C13 162°	1.7
4	C1-C2-C4-C5 -72°; C7-C8-S10-H35 -164°; C8-C11-Si12-C13 -43°	9.0
5	C1-C2-C4-C5 60°; C7-C8-S10-H35 53°; C8-C11-Si12-C13 161°	9.8